Proton affinities, calculated (isolated molecules, 298.15 K, ±0.5 kcal/mol):

**C=NC(=O)CN(C)C**

| ion formed | atom | proton affinity (kcal/mol) |
| --- | --- | --- |
| C=NC(=O)C[NH+](C)C | N | 229.6 |
| C=[NH+]C(=O)CN(C)C | N | 216.9 |

**CSC(O)CC(=O)CN(C)C**

| ion formed | atom | proton affinity (kcal/mol) |
| --- | --- | --- |
| CSC(O)CC(=O)C[NH+](C)C | N | 231.3 |
| C[SH+]C(O)CC(=O)CN(C)C | S | 210.8 |

**NCc1cnc(CO)nc1**

| ion formed | atom | proton affinity (kcal/mol) |
| --- | --- | --- |
| NCc1cnc(CO)[nH+]c1 | N | 226.2 |
| [NH3+]Cc1cnc(CO)nc1 | N | 209.2 |